Geometry of C#CC[C@H](CN)Cc1ccccc1, C12H15N, calculated (gas phase, Å, at the energy minimum)

28
C#CC[C@H](CN)Cc1ccccc1 C12H15N
C -2.172 2.576 0.040
H -1.973 4.365 1.213
C -0.823 2.741 2.022
C 1.032 -0.236 -1.339
C -1.684 3.329 1.102
C -0.478 -0.780 0.639
H -0.442 3.318 2.854
H -2.843 3.026 -0.679
C 1.391 -2.336 0.016
H 0.215 0.955 2.597
H 0.800 -2.873 -0.729
C -0.645 -1.352 -3.090
H -2.171 0.662 -0.937
H 2.054 -0.342 -1.699
C -0.933 0.644 0.812
C 0.932 -0.883 0.050
H -1.307 -1.792 -3.793
H 3.391 -2.138 0.397
H -1.174 -1.315 -0.012
H 1.179 -2.794 0.989
H 0.809 0.829 -1.263
H 1.614 -0.327 0.703
H -0.488 -1.285 1.608
N 2.797 -2.425 -0.371
H 3.047 -3.378 -0.592
C -1.797 1.243 -0.103
C 0.120 -0.840 -2.310
C -0.453 1.409 1.876

Rotational constants (GHz): 1.400, 0.481, 0.395